Relaxed molecules, computed positions (Å). Atoms in the order of the SMILES, hydrogens last

**O=Cc1ccc([N+](=O)[O-])[nH]1**

Positions:
O1 -0.61 -3.07 0.53
C2 0.26 -2.31 0.92
C3 0.32 -0.92 0.52
C4 1.22 0.09 0.85
C5 0.82 1.26 0.18
C6 -0.32 0.91 -0.52
N7 -1.15 1.71 -1.36
O8 -0.83 2.88 -1.51
O9 -2.11 1.16 -1.87
N10 -0.62 -0.39 -0.32
H11 1.06 -2.65 1.60
H12 2.08 -0.03 1.49
H13 1.27 2.23 0.20
H14 -1.40 -0.88 -0.71

**N#CC[C@H](O)/C=C\Cc1ccccc1**

Positions:
N1 2.84 0.28 -1.49
C2 2.88 -0.74 -0.94
C3 2.90 -2.00 -0.21
C4 1.77 -2.07 0.82
O5 2.06 -3.25 1.57
C6 0.42 -2.16 0.18
C7 -0.60 -1.31 0.32
C8 -0.63 -0.03 1.12
C9 -1.17 1.11 0.28
C10 -0.37 1.68 -0.71
C11 -0.87 2.71 -1.50
C12 -2.17 3.17 -1.32
C13 -2.97 2.60 -0.34
C14 -2.47 1.57 0.46
H15 3.85 -2.10 0.30
H16 2.80 -2.83 -0.91
H17 1.84 -1.19 1.47
H18 1.29 -3.43 2.12
H19 0.28 -3.04 -0.44
H20 -1.52 -1.54 -0.20
H21 -1.30 -0.17 1.98
H22 0.35 0.22 1.50
H23 0.64 1.33 -0.87
H24 -0.24 3.15 -2.26
H25 -2.56 3.97 -1.94
H26 -3.98 2.95 -0.19
H27 -3.09 1.13 1.22